Calculated effects of one substituent (gas phase, 298.15 K, machine-learned potential, ±0.02 eV)

Bond dissociation enthalpy:

substituent: molecule, product, bond dissociation enthalpy (eV)
carbamoyl: NCc1cncc(C(N)=O)c1, NCc1cn[c]c(C(N)=O)c1 + [H], 4.542
acetamido: CC(=O)Nc1cncc(CN)c1, CC(=O)Nc1[c]ncc(CN)c1 + [H], 4.591
methoxy: COc1cncc(CN)c1, COc1[c]ncc(CN)c1 + [H], 4.600
cyclopropyl: NCc1cncc(C2CC2)c1, NCc1cn[c]c(C2CC2)c1 + [H], 4.608
vinyl: C=Cc1cncc(CN)c1, C=Cc1[c]ncc(CN)c1 + [H], 4.615
phenyl: NCc1cncc(-c2ccccc2)c1, NCc1cn[c]c(-c2ccccc2)c1 + [H], 4.623
aminomethyl: NCc1cncc(CN)c1, NCc1[c]ncc(CN)c1 + [H], 4.624
methyl: Cc1cncc(CN)c1, Cc1[c]ncc(CN)c1 + [H], 4.630
methylthio: CSc1cncc(CN)c1, CSc1[c]ncc(CN)c1 + [H], 4.638
hydroxymethyl: NCc1cncc(CO)c1, NCc1cn[c]c(CO)c1 + [H], 4.640
mercapto: NCc1cncc(S)c1, NCc1cn[c]c(S)c1 + [H], 4.646
benzyl: NCc1cncc(Cc2ccccc2)c1, NCc1cn[c]c(Cc2ccccc2)c1 + [H], 4.649
formyl: NCc1cncc(C=O)c1, NCc1cn[c]c(C=O)c1 + [H], 4.659
trifluoromethyl: NCc1cncc(C(F)(F)F)c1, NCc1cn[c]c(C(F)(F)F)c1 + [H], 4.690
methoxycarbonyl: COC(=O)c1cncc(CN)c1, COC(=O)c1[c]ncc(CN)c1 + [H], 4.692
fluoro: NCc1cncc(F)c1, NCc1cn[c]c(F)c1 + [H], 4.693
carboxy: NCc1cncc(C(=O)O)c1, NCc1cn[c]c(C(=O)O)c1 + [H], 4.698
methylsulfonyl: CS(=O)(=O)c1cncc(CN)c1, CS(=O)(=O)c1[c]ncc(CN)c1 + [H], 4.709
cyano: N#Cc1cncc(CN)c1, N#Cc1[c]ncc(CN)c1 + [H], 4.716
nitro: NCc1cncc([N+](=O)[O-])c1, NCc1cn[c]c([N+](=O)[O-])c1 + [H], 4.744

formyl: O=CCCCCC(F)(F)F, O=C[CH]CCCC(F)(F)F + [H], 3.953
methylthio: CSCCCCC(F)(F)F, CS[CH]CCCC(F)(F)F + [H], 3.989
acetyl: CC(=O)CCCCC(F)(F)F, CC(=O)[CH]CCCC(F)(F)F + [H], 4.007
azidocarbonyl: [N-]=[N+]=NC(=O)CCCCC(F)(F)F, [N-]=[N+]=NC(=O)[CH]CCCC(F)(F)F + [H], 4.029
cyano: N#CCCCCC(F)(F)F, N#C[CH]CCCC(F)(F)F + [H], 4.032
acetamido: CC(=O)NCCCCC(F)(F)F, CC(=O)N[CH]CCCC(F)(F)F + [H], 4.051
carbamoyl: NC(=O)CCCCC(F)(F)F, NC(=O)[CH]CCCC(F)(F)F + [H], 4.086
carboxy: O=C(O)CCCCC(F)(F)F, O=C(O)[CH]CCCC(F)(F)F + [H], 4.102
methoxy: COCCCCC(F)(F)F, CO[CH]CCCC(F)(F)F + [H], 4.112
nitro: O=[N+]([O-])CCCCC(F)(F)F, O=[N+]([O-])[CH]CCCC(F)(F)F + [H], 4.205
cyclopropyl: FC(F)(F)CCCCC1CC1, FC(F)(F)CCC[CH]C1CC1 + [H], 4.208
acetoxy: CC(=O)OCCCCC(F)(F)F, CC(=O)O[CH]CCCC(F)(F)F + [H], 4.249
bromo: FC(F)(F)CCCCBr, FC(F)(F)CCC[CH]Br + [H], 4.268
dimethoxyphosphoryl: COP(=O)(CCCCC(F)(F)F)OC, COP(=O)([CH]CCCC(F)(F)F)OC + [H], 4.296
ethyl: CCCCCCC(F)(F)F, CC[CH]CCCC(F)(F)F + [H], 4.296
phosphonooxy: O=P(O)(O)OCCCCC(F)(F)F, O=P(O)(O)O[CH]CCCC(F)(F)F + [H], 4.308
benzyl: FC(F)(F)CCCCCc1ccccc1, FC(F)(F)CCC[CH]Cc1ccccc1 + [H], 4.311
fluoro: FCCCCC(F)(F)F, F[CH]CCCC(F)(F)F + [H], 4.315
hydroxymethyl: OCCCCCC(F)(F)F, OC[CH]CCCC(F)(F)F + [H], 4.346
trifluoromethyl: FC(F)(F)CCCCC(F)(F)F, FC(F)(F)[CH]CCCC(F)(F)F + [H], 4.433

Deprotonation enthalpy:

substituent: molecule, product, deprotonation enthalpy (eV)
hydroxymethyl: CC(=O)CC(O)CCO, CC(=O)CC([O-])CCO, 15.261
cyano: CC(=O)CC(O)CC#N, CC(=O)CC([O-])CC#N, 15.316
acetyl: CC(=O)CC(O)CC(C)=O, CC(=O)CC([O-])CC(C)=O, 15.457
vinyl: C=CCC(O)CC(C)=O, C=CCC([O-])CC(C)=O, 15.705
tert-butyl: CC(=O)CC(O)CC(C)(C)C, CC(=O)CC([O-])CC(C)(C)C, 15.717
H: CC(=O)CC(C)O, CC(=O)CC(C)[O-], 15.876